Enthalpies of isomers, calculated (isolated molecules, 298.15 K)

C4H4ClNO2 (±0.4 kcal/mol)

| isomer | ΔH relative to the lowest isomer listed (kcal/mol) |
| --- | --- |
| O=C1C[C@@H](Cl)C(=O)N1 | 0.0 |
| N#CCOC(=O)CCl | 30.6 |
| COc1coc(Cl)n1 | 47.6 |
| C#CN[C@@H](Cl)C(=O)O | 57.3 |
| O=[N+]([O-])C1=C[C@@H]1CCl | 147.9 |

C11H8ClF3O (±0.3 kcal/mol)

| isomer | ΔH relative to the lowest isomer listed (kcal/mol) |
| --- | --- |
| O=C(/C=C/C(F)(F)F)Cc1ccc(Cl)cc1 | 0.0 |
| O=C(/C=C\C(F)(F)F)Cc1ccc(Cl)cc1 | 4.6 |

C12H10O2S (±0.7 kcal/mol)

| isomer | ΔH relative to the lowest isomer listed (kcal/mol) |
| --- | --- |
| O=C(O)c1cscc1Cc1ccccc1 | 0.0 |
| CC(=O)Oc1cccc(-c2cccs2)c1 | 9.2 |
| CC(=O)Oc1ccc(-c2cccs2)cc1 | 9.5 |
| COC(=O)c1cscc1-c1ccccc1 | 12.0 |
| CC(=O)Oc1ccc(-c2ccccc2)s1 | 14.6 |

C12H25N3OS (±0.3 kcal/mol)

| isomer | ΔH relative to the lowest isomer listed (kcal/mol) |
| --- | --- |
| CC[C@@H]1S[C@H](N(C)CNC(C)=O)C[C@@H]1N(C)C | 0.0 |
| CC[C@@H]1S[C@H](N(C)CNC(C)=O)C[C@H]1N(C)C | 0.1 |
| CC[C@@H]1S[C@@H](N(C)CNC(C)=O)C[C@@H]1N(C)C | 2.0 |

C7H11F3O (±0.2 kcal/mol)

| isomer | ΔH relative to the lowest isomer listed (kcal/mol) |
| --- | --- |
| C[C@@H]1CC[C@@H](C(F)(F)F)OC1 | 0.0 |
| C[C@@H]1CC[C@H](C(F)(F)F)OC1 | 1.2 |

C14H23N3O3SSi (±0.3 kcal/mol)

| isomer | ΔH relative to the lowest isomer listed (kcal/mol) |
| --- | --- |
| COC(=O)n1cnc(/C(=C/SC)CN)c1C(=O)C[Si](C)(C)C | 0.0 |
| COC(=O)n1cnc(/C(=C\SC)CN)c1C(=O)C[Si](C)(C)C | 0.8 |